Computed conformers (gas phase, atoms numbered as in the SMILES, hydrogens last, ±0.1 kcal/mol):

NS(=O)(=O)c1ccc(Br)cc1C[C@@H]1COC[C@H](CCO)C1

conformer	shape	energy above the lowest (kcal/mol)
1	H22-N1-S2-O3 -108°; N1-S2-C5-C6 117°; C10-C11-C12-C13 63°; C11-C12-C13-C14 -178°; C16-C17-C18-C19 64°; C12 on C13 equatorial; C18 on C17 equatorial	0.00
2	H22-N1-S2-O3 109°; N1-S2-C5-C6 -116°; C10-C11-C12-C13 -64°; C11-C12-C13-C14 -64°; C16-C17-C18-C19 64°; C12 on C13 equatorial; C18 on C17 equatorial	0.17
3	H22-N1-S2-O3 131°; N1-S2-C5-C6 -5°; C10-C11-C12-C13 88°; C11-C12-C13-C14 -71°; C16-C17-C18-C19 177°; C12 on C13 equatorial; C18 on C17 equatorial	0.50
4	H22-N1-S2-O3 -127°; N1-S2-C5-C6 -5°; C10-C11-C12-C13 88°; C11-C12-C13-C14 -72°; C16-C17-C18-C19 67°; C12 on C13 equatorial; C18 on C17 equatorial	0.56
5	H22-N1-S2-O3 -18°; N1-S2-C5-C6 -91°; C10-C11-C12-C13 104°; C11-C12-C13-C14 -64°; C16-C17-C18-C19 179°; C12 on C13 equatorial; C18 on C17 equatorial	0.69

NS(=O)(=O)c1ccc(C(F)F)cc1

conformer	shape	energy above the lowest (kcal/mol)
1	H14-N1-S2-O3 -131°; N1-S2-C5-C6 -90°; C7-C8-C9-F10 151°	0.00
2	H14-N1-S2-O3 47°; N1-S2-C5-C6 88°; C7-C8-C9-F10 -31°	0.05
3	H14-N1-S2-O3 1°; N1-S2-C5-C6 95°; C7-C8-C9-F10 102°	0.34

NS(=O)(=O)c1ccc([C@@H](O)c2ccccc2)c(B(O)O)c1

conformer	shape	energy above the lowest (kcal/mol)
1	H22-N1-S2-O3 -180°; N1-S2-C5-C6 89°; C7-C8-C9-O10 -13°; C8-C9-O10-H27 167°; C8-C9-C11-C12 141°	0.00
2	H22-N1-S2-O3 4°; N1-S2-C5-C6 100°; C7-C8-C9-O10 -11°; C8-C9-O10-H27 167°; C8-C9-C11-C12 -42°	0.17
3	H22-N1-S2-O3 -6°; N1-S2-C5-C6 89°; C7-C8-C9-O10 -13°; C8-C9-O10-H27 166°; C8-C9-C11-C12 141°	0.17
4	H22-N1-S2-O3 180°; N1-S2-C5-C6 91°; C7-C8-C9-O10 -10°; C8-C9-O10-H27 92°; C8-C9-C11-C12 154°	0.25
5	H22-N1-S2-O3 -180°; N1-S2-C5-C6 97°; C7-C8-C9-O10 -119°; C8-C9-O10-H27 47°; C8-C9-C11-C12 -104°	1.36